Computed isomers (gas phase, 298.15 K, ±0.9 kJ/mol)

C7H10O

isomer,relative enthalpy (kJ/mol)
C=CC/C=C/C=C/O,0
C=CC/C=C/C=C\O,1
C=CC/C=C\C=C/O,3
C=CC/C=C\C=C\O,4

C6H12BNO3

isomer,relative enthalpy (kJ/mol)
O/N=C(\CB(O)O)C1CCC1,0
O/N=C(/CB(O)O)C1CCC1,7

C4H11NS2

isomer,relative enthalpy (kJ/mol)
CSC[C@@H](N)CS,0
CS[C@@H](CN)CS,10
CSCSCCN,17
CSSCN(C)C,31
CSCNCSC,39
CN(C)CSCS,57

C9H13NO4

isomer,relative enthalpy (kJ/mol)
CC(=O)NC/C=C/C(=O)COC(C)=O,0
CC(=O)NC/C=C\C(=O)COC(C)=O,3